# Bonds broken and formed, calculated (isolated molecules, 298.15 K, bond dissociation enthalpies in kcal/mol, ±0.5 kcal/mol)

Nc1ccc(O)[nH]1 + hydrogen, [H][H] -> Nc1ccc[nH]1 + water, O: ΔH -19.2 kcal/mol
  broken: C-O in Nc1ccc(O)[nH]1 114.8, H-H in hydrogen, [H][H] 104.1
  formed: C-H in Nc1ccc[nH]1 119.5, O-H in water, O 118.6

O=C(O)Cc1ccc([N+](=O)[O-])[nH]1 + hydrogen peroxide, OO -> O=C(O)CO + O=[N+]([O-])c1ccc(O)[nH]1: ΔH -49.6 kcal/mol
  broken: C-C in O=C(O)Cc1ccc([N+](=O)[O-])[nH]1 108.0, O-O in hydrogen peroxide, OO 50.1
  formed: C-O in O=C(O)CO 90.6, C-O in O=[N+]([O-])c1ccc(O)[nH]1 117.1